Conformers (calculated, isolated molecules, atoms numbered as in the SMILES, hydrogens last, ±0.4 kJ/mol):

O=S(=O)(N[C@H]1CS[C@H]2CSCO[C@@H]2c2conc21)[C@@H]1CCCCO1

conformer: shape | ΔE (kJ/mol)
- 1: O1-S2-N4-C5 38°; S2-N4-C5-C6 119°; O1-S2-C19-C20 59° | 0.0
- 2: O1-S2-N4-C5 -142°; S2-N4-C5-C6 89°; O1-S2-C19-C20 -175° | 6.5
- 3: O1-S2-N4-C5 -176°; S2-N4-C5-C6 86°; O1-S2-C19-C20 67° | 7.4
- 4: O1-S2-N4-C5 58°; S2-N4-C5-C6 172°; O1-S2-C19-C20 -23° | 9.9

O=S(=O)(N[C@H]1CS[C@@H]2CSCO[C@H]2c2conc21)[C@H]1CCCCO1

- 1: O1-S2-N4-C5 -46°; S2-N4-C5-C6 126°; O1-S2-C19-C20 -68° | 0.0
- 2: O1-S2-N4-C5 21°; S2-N4-C5-C6 106°; O1-S2-C19-C20 65° | 5.2
- 3: O1-S2-N4-C5 -20°; S2-N4-C5-C6 112°; O1-S2-C19-C20 46° | 12.3
- 4: O1-S2-N4-C5 -39°; S2-N4-C5-C6 96°; O1-S2-C19-C20 171° | 23.3
- 5: O1-S2-N4-C5 -132°; S2-N4-C5-C6 122°; O1-S2-C19-C20 -158° | 27.4

O=S(=O)(N[C@H]1CS[C@H]2NCOC[C@H]2C1)[C@@H]1CCCS1

- 1: O1-S2-N4-C5 11°; S2-N4-C5-C6 146°; O1-S2-C15-C16 59° | 0.0
- 2: O1-S2-N4-C5 144°; S2-N4-C5-C6 144°; O1-S2-C15-C16 -74° | 3.9
- 3: O1-S2-N4-C5 -176°; S2-N4-C5-C6 117°; O1-S2-C15-C16 61° | 7.2
- 4: O1-S2-N4-C5 -13°; S2-N4-C5-C6 84°; O1-S2-C15-C16 177° | 9.9
- 5: O1-S2-N4-C5 10°; S2-N4-C5-C6 155°; O1-S2-C15-C16 56°; hydrogen bond N4-H···O11 2.07 Å | 13.4